A relaxed molecule: calculated positions (Å); atoms in the order of the SMILES, hydrogens last

## C=CCC=C=COc1ccccc1

Bonds of each atom but hydrogen, with their lengths:
C1: C2 1.332, H14 1.081, H15 1.081
C2: C1 1.332, C3 1.505, H16 1.084
C3: C2 1.505, C4 1.504, H17 1.092, H18 1.093
C4: C3 1.504, C5 1.309, H19 1.085
C5: C4 1.309, C6 1.309
C6: C5 1.309, O7 1.379, H20 1.079
O7: C6 1.379, C8 1.384
C8: O7 1.384, C9 1.386, C13 1.389
C9: C8 1.386, C10 1.393, H21 1.079
C10: C9 1.393, C11 1.390, H22 1.080
C11: C10 1.390, C12 1.392, H23 1.082
C12: C11 1.392, C13 1.389, H24 1.082
C13: C8 1.389, C12 1.389, H25 1.081

Double bonds: C1=C2, C4=C5, C5=C6
Aromatic bonds: C8:C9, C8:C13, C9:C10, C10:C11, C11:C12, C12:C13

25
C=CCC=C=COc1ccccc1
C 1.217 0.571 1.783
C 0.378 0.235 2.762
C -0.711 -0.798 2.654
C -0.585 -1.672 1.437
C -1.367 -1.589 0.391
C -2.149 -1.495 -0.655
O -1.944 -0.671 -1.742
C -0.748 0.025 -1.746
C -0.768 1.386 -1.484
C 0.422 2.107 -1.549
C 1.613 1.464 -1.864
C 1.617 0.096 -2.119
C 0.435 -0.631 -2.060
H 1.175 0.106 0.808
H 1.962 1.339 1.936
H 0.448 0.741 3.718
H -1.683 -0.301 2.648
H -0.689 -1.426 3.548
H 0.233 -2.385 1.433
H -3.059 -2.064 -0.767
H -1.704 1.864 -1.239
H 0.414 3.168 -1.349
H 2.536 2.027 -1.914
H 2.542 -0.406 -2.369
H 0.416 -1.693 -2.259